One bond to hydrogen stretched or pressed, calculated positions (bohr) and forces (hartree/bohr, ±0.00018). Atoms in the order of the SMILES, hydrogens last

| molecule | bond | relaxed length (bohr) | length (bohr) | force on H, away from its neighbour (hartree/bohr) | energy above the relaxed shape (hartree) |
| --- | --- | --- | --- | --- | --- |
| C[Si](C)(C)[C@@H]1C=C1c1ccc(N)cc1 | N12–H28 | 1.901 | 1.748 | 0.0937 | 0.0066 |

**C[Si](C)(C)[C@@H]1C=C1c1ccc(N)cc1**

| atom | x (bohr) | y (bohr) | z (bohr) | Fx (hartree/bohr) | Fy (hartree/bohr) | Fz (hartree/bohr) |
| --- | --- | --- | --- | --- | --- | --- |
| C1 | 0.147 | 4.999 | 0.804 | 0.0000 | 0.0006 | -0.0001 |
| Si2 | -2.181 | 3.175 | 2.727 | -0.0004 | -0.0001 | 0.0000 |
| C3 | -5.125 | 2.612 | 0.845 | 0.0000 | 0.0005 | -0.0001 |
| C4 | -3.027 | 4.982 | 5.647 | 0.0000 | 0.0001 | 0.0001 |
| C5 | -0.712 | 0.092 | 3.597 | -0.0003 | 0.0000 | 0.0001 |
| C6 | 2.122 | -0.115 | 4.109 | 0.0006 | 0.0001 | 0.0005 |
| C7 | 1.371 | -1.053 | 1.976 | -0.0001 | -0.0004 | -0.0005 |
| C8 | 1.790 | -2.271 | -0.416 | 0.0001 | 0.0002 | 0.0003 |
| C9 | 4.223 | -2.923 | -1.225 | 0.0001 | -0.0002 | -0.0004 |
| C10 | 4.599 | -4.074 | -3.541 | -0.0006 | -0.0001 | 0.0001 |
| C11 | 2.548 | -4.620 | -5.121 | 0.0017 | 0.0015 | 0.0008 |
| N12 | 2.943 | -5.677 | -7.498 | 0.0721 | 0.0419 | 0.0354 |
| C13 | 0.118 | -3.973 | -4.322 | 0.0001 | -0.0005 | -0.0004 |
| C14 | -0.249 | -2.816 | -2.000 | 0.0000 | 0.0001 | -0.0002 |
| H15 | 0.669 | 3.963 | -0.901 | 0.0001 | -0.0002 | -0.0002 |
| H16 | -0.630 | 6.820 | 0.227 | 0.0000 | -0.0002 | 0.0002 |
| H17 | 1.876 | 5.356 | 1.869 | 0.0000 | 0.0000 | 0.0000 |
| H18 | -6.441 | 1.400 | 1.871 | -0.0001 | -0.0001 | 0.0001 |
| H19 | -6.098 | 4.383 | 0.428 | 0.0002 | -0.0003 | 0.0001 |
| H20 | -4.692 | 1.696 | -0.951 | 0.0000 | 0.0000 | -0.0001 |
| H21 | -1.355 | 5.356 | 6.794 | 0.0000 | 0.0000 | 0.0000 |
| H22 | -4.361 | 3.924 | 6.810 | 0.0000 | 0.0000 | 0.0000 |
| H23 | -3.897 | 6.794 | 5.185 | 0.0001 | -0.0001 | 0.0000 |
| H24 | -1.910 | -1.261 | 4.600 | 0.0000 | 0.0000 | 0.0001 |
| H25 | 3.596 | 0.302 | 5.438 | -0.0001 | 0.0001 | -0.0001 |
| H26 | 5.823 | -2.513 | -0.021 | -0.0001 | 0.0000 | 0.0001 |
| H27 | 6.490 | -4.558 | -4.151 | 0.0002 | 0.0001 | 0.0000 |
| H28 | 1.566 | -6.533 | -8.152 | -0.0741 | -0.0445 | -0.0361 |
| H29 | 4.541 | -6.694 | -7.657 | 0.0007 | 0.0015 | 0.0004 |
| H30 | -1.481 | -4.376 | -5.532 | -0.0002 | 0.0002 | 0.0000 |
| H31 | -2.136 | -2.323 | -1.386 | -0.0001 | 0.0000 | 0.0000 |